# Computed isomers (isolated molecules, 298.15 K, machine-learned potential, ±1.2 kJ/mol)

## C11H14N2

| isomer | enthalpy above the lowest of these (kJ/mol) |
| --- | --- |
| c1nncc2c1[C@H]1CCCCC[C@H]21 | 22 |
| c1nncc2c1[C@@H]1CCCCC[C@H]21 | 0 |

## C3H6Cl2O

| isomer | enthalpy above the lowest of these (kJ/mol) |
| --- | --- |
| COCC(Cl)Cl | 78 |
| OCCC(Cl)Cl | 28 |
| OC(CCl)CCl | 9 |
| O[C@H](Cl)CCCl | 0 |

## C17H22N2O

| isomer | enthalpy above the lowest of these (kJ/mol) |
| --- | --- |
| O=C(Nc1cccnc1)[C@H]1CC[C@H]2C[C@@H]3CCC[C@H]3[C@@H]21 | 66 |
| O=C(Nc1cccnc1)[C@H]1CC[C@H]2C[C@@H]3CCC[C@H]3[C@H]21 | 37 |
| O=C(Nc1cccnc1)[C@H]1CC[C@H]2C[C@@H]3CCC[C@@H]3[C@@H]21 | 22 |
| O=C(Nc1cccnc1)[C@H]1CC[C@H]2C[C@@H]3CCC[C@@H]3[C@H]21 | 0 |

## C12H15F2NO4S

| isomer | enthalpy above the lowest of these (kJ/mol) |
| --- | --- |
| COC(=O)Nc1csc(O[C@H]2CC[C@@H](O)[C@@H]2C(F)F)c1 | 4 |
| COC(=O)Nc1csc(O[C@H]2CC[C@H](O)[C@@H]2C(F)F)c1 | 3 |
| COC(=O)Nc1csc(O[C@H]2CC[C@@H](O)[C@H]2C(F)F)c1 | 2 |
| COC(=O)Nc1csc(O[C@H]2CC[C@H](O)[C@H]2C(F)F)c1 | 0 |